Enthalpies of homolysis, computed (isolated molecules, 298.15 K, machine-learned potential, ±2 kJ/mol)

**COc1ccnc(OC)c1**

bond  radicals formed                          enthalpy of homolysis (kJ/mol)
C-H   COc1[c]cnc(OC)c1 + hydrogen atom, [H]    482
C-H   COc1[c]c(OC)ncc1 + hydrogen atom, [H]    481
C-H   COc1c[c]nc(OC)c1 + hydrogen atom, [H]    453
C-O   COc1c[c]ncc1 + methoxy radical, C[O]     438
C-O   methoxy radical, C[O] + COc1c[c]ccn1     434
C-H   [CH2]Oc1ccnc(OC)c1 + hydrogen atom, [H]  412
C-H   [CH2]Oc1cc(OC)ccn1 + hydrogen atom, [H]  412
C-O   COc1ccnc([O])c1 + methyl radical, [CH3]  310
C-O   methyl radical, [CH3] + COc1cc([O])ccn1  306

**COc1ccnc(S)c1**

bond  radicals formed                         enthalpy of homolysis (kJ/mol)
C-H   COc1[c]cnc(S)c1 + hydrogen atom, [H]    479
C-H   COc1[c]c(S)ncc1 + hydrogen atom, [H]    475
C-H   COc1c[c]nc(S)c1 + hydrogen atom, [H]    451
C-O   methoxy radical, C[O] + Sc1c[c]ccn1     433
C-H   [CH2]Oc1ccnc(S)c1 + hydrogen atom, [H]  413
S-H   COc1ccnc([S])c1 + hydrogen atom, [H]    362
C-S   COc1c[c]ncc1 + sulfanyl radical, [SH]   355
C-O   methyl radical, [CH3] + [O]c1ccnc(S)c1  305

**COc1ccnc(SC)c1**

bond  radicals formed                          enthalpy of homolysis (kJ/mol)
C-H   COc1[c]cnc(SC)c1 + hydrogen atom, [H]    479
C-H   COc1[c]c(SC)ncc1 + hydrogen atom, [H]    475
C-H   COc1c[c]nc(SC)c1 + hydrogen atom, [H]    451
C-O   methoxy radical, C[O] + CSc1c[c]ccn1     433
C-H   [CH2]Oc1ccnc(SC)c1 + hydrogen atom, [H]  412
C-H   [CH2]Sc1cc(OC)ccn1 + hydrogen atom, [H]  396
C-S   COc1c[c]ncc1 + C[S]                      353
C-S   COc1ccnc([S])c1 + methyl radical, [CH3]  310
C-O   methyl radical, [CH3] + CSc1cc([O])ccn1  305